## Calculated conformers of C[S@](=O)[C@H]1NC(=O)[C@@H]1C(N)=O (gas phase, atoms numbered as in the SMILES, hydrogens last, ±0.4 kJ/mol)

{"conformer": "1", "shape": "C1-S2-C4-N5 176°; C6-C8-C9-N10 36°; C8-C9-N10-H18 -9°; hydrogen bond N10-H···O7 2.29 Å", "relative_energy_kj_per_mol": 0.0}
{"conformer": "2", "shape": "C1-S2-C4-N5 64°; C6-C8-C9-N10 50°; C8-C9-N10-H18 -15°", "relative_energy_kj_per_mol": 6.0}